Torsional profiles (calculated, gas phase, the rest relaxed at each angle, atoms numbered as in the SMILES, hydrogens last, ±0.1 kcal/mol)

O=Cc1ccc(-c2ccco2)cc1:

| C5-C6-C7-C8 angle (degrees) | torsional energy (kcal/mol) |
| --- | --- |
| 0 | 0.1 |
| 30 | 0.8 |
| 60 | 3.1 |
| 90 | 5.1 |
| 120 | 3.0 |
| 150 | 0.6 |
| 180 | 0.0 |
| 210 | 0.6 |
| 240 | 3.0 |
| 270 | 5.1 |
| 300 | 3.1 |
| 330 | 0.8 |

N#CCC[C@@H]1CO1:

| C2-C3-C4-C5 angle (degrees) | torsional energy (kcal/mol) |
| --- | --- |
| 0 | 5.1 |
| 30 | 2.4 |
| 60 | 0.0 |
| 90 | 1.3 |
| 120 | 3.3 |
| 150 | 1.8 |
| 180 | 0.3 |
| 210 | 1.8 |
| 240 | 4.0 |
| 270 | 3.1 |
| 300 | 2.4 |
| 330 | 4.0 |

N#Cc1cccnc1CF:

| N7-C8-C9-F10 angle (degrees) | torsional energy (kcal/mol) |
| --- | --- |
| 0 | 1.4 |
| 30 | 1.3 |
| 60 | 0.8 |
| 90 | 0.1 |
| 120 | 0.1 |
| 150 | 0.7 |
| 180 | 1.1 |
| 210 | 0.7 |
| 240 | 0.1 |
| 270 | 0.1 |
| 300 | 0.8 |
| 330 | 1.3 |

Oc1cc(-c2ccco2)ccn1:

| C3-C4-C5-C6 angle (degrees) | torsional energy (kcal/mol) |
| --- | --- |
| 0 | 0.1 |
| 30 | 0.8 |
| 60 | 3.2 |
| 90 | 5.3 |
| 120 | 3.2 |
| 150 | 0.7 |
| 180 | 0.0 |
| 210 | 0.7 |
| 240 | 3.2 |
| 270 | 5.3 |
| 300 | 3.2 |
| 330 | 0.8 |

CC(C)(C)C=N:

| C1-C2-C5-N6 angle (degrees) | torsional energy (kcal/mol) |
| --- | --- |
| 0 | 0.0 |
| 30 | 0.8 |
| 60 | 1.6 |
| 90 | 0.8 |
| 120 | 0.0 |
| 150 | 0.7 |
| 180 | 1.6 |
| 210 | 0.7 |
| 240 | 0.0 |
| 270 | 0.8 |
| 300 | 1.6 |
| 330 | 0.8 |

CC(=O)NN1C(=O)CC(=O)NC1=O:

| C1-C2-N4-N5 angle (degrees) | torsional energy (kcal/mol) |
| --- | --- |
| 0 | 2.6 |
| 30 | 2.6 |
| 60 | 6.4 |
| 90 | 12.5 |
| 120 | 6.9 |
| 150 | 0.8 |
| 180 | 0.2 |
| 210 | 0.8 |
| 240 | 6.9 |
| 270 | 12.5 |
| 300 | 6.4 |
| 330 | 2.6 |